## Calculated conformers (isolated molecules, atoms numbered as in the SMILES, hydrogens last, machine-learned potential, ±0.4 kJ/mol)

### C=C[C@@H](N/C=C\C(=O)O)C(=O)OC

conformer: shape, ΔE (kJ/mol)
1: C1-C2-C3-N4 124°; C2-C3-N4-C5 -67°; C3-N4-C5-C6 175°; C5-C6-C7-O8 0°; C6-C7-O9-H21 180°; hydrogen bond N4-H···O8 2.01 Å, 0.00
2: C1-C2-C3-N4 5°; C2-C3-N4-C5 66°; C3-N4-C5-C6 -177°; C5-C6-C7-O8 0°; C6-C7-O9-H21 -180°; hydrogen bond N4-H···O8 1.93 Å, 0.87
3: C1-C2-C3-N4 118°; C2-C3-N4-C5 -51°; C3-N4-C5-C6 -168°; C5-C6-C7-O8 0°; C6-C7-O9-H21 -180°; hydrogen bond N4-H···O8 1.97 Å, 5.24
4: C1-C2-C3-N4 118°; C2-C3-N4-C5 -154°; C3-N4-C5-C6 -169°; C5-C6-C7-O8 -1°; C6-C7-O9-H21 -180°; hydrogen bond N4-H···O8 1.95 Å, 5.42
5: C1-C2-C3-N4 125°; C2-C3-N4-C5 170°; C3-N4-C5-C6 176°; C5-C6-C7-O8 0°; C6-C7-O9-H21 180°; hydrogen bond N4-H···O8 1.95 Å, 6.64

### C=C[C@@H](N/C=C/C(=O)O)C1CCC1

1: C1-C2-C3-N4 -4°; C2-C3-N4-C5 -81°; C3-N4-C5-C6 8°; C5-C6-C7-O8 0°; C6-C7-O9-H21 180°, 0.00
2: C1-C2-C3-N4 3°; C2-C3-N4-C5 -83°; C3-N4-C5-C6 164°; C5-C6-C7-O8 0°; C6-C7-O9-H21 180°, 4.84
3: C1-C2-C3-N4 10°; C2-C3-N4-C5 -138°; C3-N4-C5-C6 5°; C5-C6-C7-O8 0°; C6-C7-O9-H21 -180°, 5.51
4: C1-C2-C3-N4 5°; C2-C3-N4-C5 -89°; C3-N4-C5-C6 164°; C5-C6-C7-O8 0°; C6-C7-O9-H21 180°, 7.20
5: C1-C2-C3-N4 124°; C2-C3-N4-C5 -73°; C3-N4-C5-C6 -4°; C5-C6-C7-O8 180°; C6-C7-O9-H21 -180°, 7.92